# Conformers of C[Si](C)(C)[C@@H]1CNCN(CSc2ccccc2)[C@H]2CCO[C@H]12, computed (isolated molecules, atoms numbered as in the SMILES, hydrogens last, from a machine-learned potential, ±0.004 eV)

{"conformer": "1", "shape": "C1-Si2-C5-C6 -40°; C8-N9-C10-S11 -72°; N9-C10-S11-C12 86°; C10-S11-C12-C13 -125°", "delta_e_ev": 0.000}
{"conformer": "2", "shape": "C1-Si2-C5-C6 77°; C8-N9-C10-S11 -75°; N9-C10-S11-C12 79°; C10-S11-C12-C13 -126°", "delta_e_ev": 0.002}
{"conformer": "3", "shape": "C1-Si2-C5-C6 -54°; C8-N9-C10-S11 -73°; N9-C10-S11-C12 -87°; C10-S11-C12-C13 123°", "delta_e_ev": 0.042}
{"conformer": "4", "shape": "C1-Si2-C5-C6 77°; C8-N9-C10-S11 -68°; N9-C10-S11-C12 -172°; C10-S11-C12-C13 98°", "delta_e_ev": 0.060}
{"conformer": "5", "shape": "C1-Si2-C5-C6 -157°; C8-N9-C10-S11 -73°; N9-C10-S11-C12 82°; C10-S11-C12-C13 57°", "delta_e_ev": 0.086}